**Calculated electron affinities of radicals (gas phase, 298.15 K, from a machine-learned potential, ±2 kJ/mol)**

| radical | anion | electron affinity (kJ/mol) |
| --- | --- | --- |
| [C]#Cc1ccc2cccc(Cl)c2c1 | [C-]#Cc1ccc2cccc(Cl)c2c1 | 326.0 |